**Computed reaction enthalpies from bond strengths (isolated molecules, 298.15 K, bond dissociation enthalpies in kJ/mol, ±2 kJ/mol)**

CC(C)(C)C(F)NC(=O)c1ccccc1 + F (hydrogen fluoride) -> CF (fluoromethane) + CC(C)C(F)NC(=O)c1ccccc1; broken C-C in CC(C)(C)C(F)NC(=O)c1ccccc1 371, F-H in F (hydrogen fluoride) 570; formed C-F in CF (fluoromethane) 461, C-H in CC(C)C(F)NC(=O)c1ccccc1 411; ΔH 941 - 872 = 69 kJ/mol

CC(=O)Oc1c[nH]c(C=O)n1 + Br (hydrogen bromide) -> CC(=O)Br + O=Cc1nc(O)c[nH]1; broken C-O in CC(=O)Oc1c[nH]c(C=O)n1 308, Br-H in Br (hydrogen bromide) 365; formed C-Br in CC(=O)Br 290, O-H in O=Cc1nc(O)c[nH]1 358; ΔH 673 - 648 = 25 kJ/mol

CCCC(N)(O)c1ccc(C)cc1 + N (ammonia) -> CN (methylamine) + CCCC(N)(O)c1ccccc1; broken C-C in CCCC(N)(O)c1ccc(C)cc1 432, N-H in N (ammonia) 449; formed C-N in CN (methylamine) 352, C-H in CCCC(N)(O)c1ccccc1 472; ΔH 881 - 824 = 57 kJ/mol

NN=CCCO + CCl (chloromethane) -> C (methane) + NN=CCC(O)Cl; broken H-C in NN=CCCO 398, C-Cl in CCl (chloromethane) 350; formed H-C in C (methane) 438, C-Cl in NN=CCC(O)Cl 351; ΔH 748 - 789 = -41 kJ/mol

CSC(N)C(=O)NCC(C)=O + C (methane) -> CCC(C)=O (2-butanone) + CSC(N)C(N)=O; broken C-N in CSC(N)C(=O)NCC(C)=O 378, C-H in C (methane) 438; formed C-C in CCC(C)=O (2-butanone) 354, N-H in CSC(N)C(N)=O 470; ΔH 816 - 824 = -8 kJ/mol